Conformers of CS[C@H]1C[C@H]2SCCC[C@H](/C=N/c3cn[nH]n3)[C@H]2CN1 (computed, isolated molecules, atoms numbered as in the SMILES, hydrogens last, from a machine-learned potential, ±0.4 kJ/mol)

| conformer | shape | ΔE (kJ/mol) |
| --- | --- | --- |
| 1 | C1-S2-C3-C4 -63°; C9-C10-C11-N12 -112°; C11-N12-C13-C14 162° | 0.0 |
| 2 | C1-S2-C3-C4 -61°; C9-C10-C11-N12 -113°; C11-N12-C13-C14 -158° | 0.2 |
| 3 | C1-S2-C3-C4 170°; C9-C10-C11-N12 -139°; C11-N12-C13-C14 -164°; S2 on C3 equatorial; S6 on C5 equatorial; C10 on C18 axial | 5.7 |
| 4 | C1-S2-C3-C4 171°; C9-C10-C11-N12 -119°; C11-N12-C13-C14 155° | 6.6 |
| 5 | C1-S2-C3-C4 168°; C9-C10-C11-N12 109°; C11-N12-C13-C14 -155°; S2 on C3 equatorial; S6 on C5 equatorial; C10 on C18 axial | 9.9 |